Proton affinities, calculated (isolated molecules, 298.15 K, ±1.9 kJ/mol)

**CC(=O)CC(=O)CCO**

ion formed	atom	proton affinity (kJ/mol)
CC(=[OH+])CC(=O)CCO	O	881
CC(=O)CC(=[OH+])CCO	O	881

**CC(=O)CC(C)C**

ion formed	atom	proton affinity (kJ/mol)
CC(=[OH+])CC(C)C	O	833

**CC(=O)CC(F)F**

ion formed	atom	proton affinity (kJ/mol)
CC(=[OH+])CC(F)F	O	803

**CC(=O)CCC(C)=O**

ion formed	atom	proton affinity (kJ/mol)
CC(=O)CCC(C)=[OH+]	O	893

**CC(=O)CCN**

ion formed	atom	proton affinity (kJ/mol)
CC(=O)CC[NH3+]	N	942

**CC(=O)COC(F)(F)F**

ion formed	atom	proton affinity (kJ/mol)
CC(=[OH+])COC(F)(F)F	O	793

**CC(=O)CS**

ion formed	atom	proton affinity (kJ/mol)
CC(=[OH+])CS	O	816

**CC(=O)CS(C)(=O)=O**

ion formed	atom	proton affinity (kJ/mol)
CC(=O)CS(C)(=O)=[OH+]	O	822
CC(=[OH+])CS(C)(=O)=O	O	822